Bond dissociation enthalpy by substituent (computed, isolated molecules, 298.15 K, ±0.6 kcal/mol)

substituent,molecule,product,bond dissociation enthalpy (kcal/mol)
bromo,BrCCCc1ccccc1,[CH2]CBr + [CH2]c1ccccc1,76.4
tert-butyl,CC(C)(C)CCCc1ccccc1,[CH2]CC(C)(C)C + [CH2]c1ccccc1,76.7
H,CCCc1ccccc1,[CH2]C + [CH2]c1ccccc1,76.8
isopropyl,CC(C)CCCc1ccccc1,[CH2]CC(C)C + [CH2]c1ccccc1,77.1
aminomethyl,NCCCCc1ccccc1,[CH2]CCN + [CH2]c1ccccc1,77.1
ethyl,CCCCCc1ccccc1,[CH2]CCC + [CH2]c1ccccc1,77.2
methyl,CCCCc1ccccc1,[CH2]CC + [CH2]c1ccccc1,77.2
methylthio,CSCCCc1ccccc1,[CH2]CSC + [CH2]c1ccccc1,77.2
mercapto,SCCCc1ccccc1,[CH2]CS + [CH2]c1ccccc1,77.2
allyl,C=CCCCCc1ccccc1,[CH2]CCC=C + [CH2]c1ccccc1,77.4
hydroxymethyl,OCCCCc1ccccc1,[CH2]CCO + [CH2]c1ccccc1,77.4
cyclopropyl,c1ccc(CCCC2CC2)cc1,[CH2]c1ccccc1 + [CH2]CC1CC1,77.5
benzyl,c1ccc(CCCCc2ccccc2)cc1,[CH2]c1ccccc1 + [CH2]CCc1ccccc1,77.6
methylsulfonyl,CS(=O)(=O)CCCc1ccccc1,[CH2]CS(C)(=O)=O + [CH2]c1ccccc1,77.7
formyl,O=CCCCc1ccccc1,[CH2]CC=O + [CH2]c1ccccc1,77.7
hydroxy,OCCCc1ccccc1,[CH2]CO + [CH2]c1ccccc1,77.8
amino,NCCCc1ccccc1,[CH2]CN + [CH2]c1ccccc1,78.0
vinyl,C=CCCCc1ccccc1,[CH2]CC=C + [CH2]c1ccccc1,78.0
carboxy,O=C(O)CCCc1ccccc1,[CH2]CC(=O)O + [CH2]c1ccccc1,78.1
dimethylamino,CN(C)CCCc1ccccc1,[CH2]CN(C)C + [CH2]c1ccccc1,78.1
methoxycarbonyl,COC(=O)CCCc1ccccc1,[CH2]CC(=O)OC + [CH2]c1ccccc1,78.1
chloro,ClCCCc1ccccc1,[CH2]CCl + [CH2]c1ccccc1,78.2
acetyl,CC(=O)CCCc1ccccc1,[CH2]CC(C)=O + [CH2]c1ccccc1,78.2
trifluoromethyl,FC(F)(F)CCCc1ccccc1,[CH2]CC(F)(F)F + [CH2]c1ccccc1,78.5
phenyl,c1ccc(CCCc2ccccc2)cc1,[CH2]c1ccccc1 + [CH2]Cc1ccccc1,78.5
carbamoyl,NC(=O)CCCc1ccccc1,[CH2]CC(N)=O + [CH2]c1ccccc1,78.6
fluoro,FCCCc1ccccc1,[CH2]CF + [CH2]c1ccccc1,78.8
methoxy,COCCCc1ccccc1,[CH2]COC + [CH2]c1ccccc1,79.0
acetoxy,CC(=O)OCCCc1ccccc1,[CH2]COC(C)=O + [CH2]c1ccccc1,79.0
nitrosooxy,O=NOCCCc1ccccc1,[CH2]CON=O + [CH2]c1ccccc1,79.0
hydroperoxy,OOCCCc1ccccc1,[CH2]COO + [CH2]c1ccccc1,79.1
ethynyl,C#CCCCc1ccccc1,C#CC[CH2] + [CH2]c1ccccc1,79.1
methylperoxy,COOCCCc1ccccc1,[CH2]COOC + [CH2]c1ccccc1,79.2
acetamido,CC(=O)NCCCc1ccccc1,[CH2]CNC(C)=O + [CH2]c1ccccc1,79.2
2-furyl,c1ccc(CCCc2ccco2)cc1,[CH2]c1ccccc1 + [CH2]Cc1ccco1,79.3
azido,[N-]=[N+]=NCCCc1ccccc1,[CH2]CN=[N+]=[N-] + [CH2]c1ccccc1,79.3
nitro,O=[N+]([O-])CCCc1ccccc1,[CH2]C[N+](=O)[O-] + [CH2]c1ccccc1,79.9
cyano,N#CCCCc1ccccc1,[CH2]CC#N + [CH2]c1ccccc1,79.9
methylsulfonyloxy,CS(=O)(=O)OCCCc1ccccc1,[CH2]COS(C)(=O)=O + [CH2]c1ccccc1,80.1